Interaction energies of C#CC1CCC1 and ethylene, C=C, C···C, computed (isolated molecules, molecules kept rigid in the shapes that they have in contact, zero with the same shapes far apart, machine-learned potential, ±0.004 eV):

distance (Å): interaction energy (eV)
- 3.34: -0.063
- 3.54: -0.093
- 3.74: -0.101
- 3.94: -0.097
- 4.14: -0.087
- 4.44: -0.071
- 4.74: -0.055
- 5.24: -0.035
- 5.74: -0.021
- 6.74: -0.008
- 7.74: -0.004
- 9.74: -0.001